**Computed bond dissociation enthalpy by substituent (gas phase, 298.15 K, machine-learned potential, ±2 kJ/mol)**

substituent      molecule                      product                            bond dissociation enthalpy (kJ/mol)
phenoxy          O=P(O)(O)OC(CO)Oc1ccccc1      O=[P](O)O + [O]C(CO)Oc1ccccc1      473.3
4-cyanophenyl    N#Cc1ccc(C(CO)OP(=O)(O)O)cc1  N#Cc1ccc(C([O])CO)cc1 + O=[P](O)O  483.8
ethyl            CCC(CO)OP(=O)(O)O             CCC([O])CO + O=[P](O)O             490.7
acetyl           CC(=O)C(CO)OP(=O)(O)O         CC(=O)C([O])CO + O=[P](O)O         491.2
methoxycarbonyl  COC(=O)C(CO)OP(=O)(O)O        COC(=O)C([O])CO + O=[P](O)O        504.3

substituent     molecule                       product                                bond dissociation enthalpy (kJ/mol)
4-chlorophenyl  CC(=O)OC(CC1CCC1)c1ccc(Cl)cc1  CC(=O)O[C](CC1CCC1)c1ccc(Cl)cc1 + [H]  370.9
dihydroxyboryl  CC(=O)OC(CC1CCC1)B(O)O         CC(=O)O[C](CC1CCC1)B(O)O + [H]         376.6
H               CC(=O)OCCC1CCC1                CC(=O)O[CH]CC1CCC1 + [H]               410.1
tert-butyl      CC(=O)OC(CC1CCC1)C(C)(C)C      CC(=O)O[C](CC1CCC1)C(C)(C)C + [H]      417.6
bromo           CC(=O)OC(Br)CC1CCC1            CC(=O)O[C](Br)CC1CCC1 + [H]            419.0

substituent  molecule            product                     bond dissociation enthalpy (kJ/mol)
aminomethyl  NCc1ccc(CO)cc1      NCc1[c]cc(CO)cc1 + [H]      469.9
vinyl        C=Cc1ccc(CO)cc1     C=Cc1[c]cc(CO)cc1 + [H]     471.9
amino        Nc1ccc(CO)cc1       Nc1[c]cc(CO)cc1 + [H]       473.8
carboxy      O=C(O)c1ccc(CO)cc1  O=C(O)c1[c]cc(CO)cc1 + [H]  477.2
hydroxy      OCc1ccc(O)cc1       OCc1c[c]c(O)cc1 + [H]       478.7